## Isomers, calculated (isolated molecules, 298.15 K)

### C6H10O (±0.17 kcal/mol)

isomer           ΔH relative to the lowest isomer listed (kcal/mol)
C=C(C)/C=C(\C)O  2.9
C=C(C)/C=C(/C)O  0.0

### C7H11N5O3 (±0.2 kcal/mol)

isomer                              ΔH relative to the lowest isomer listed (kcal/mol)
CO[C@@H](C)/C(=N\O)c1cnn(/C=N/O)n1  0.8
CO[C@@H](C)/C(=N/O)c1cnn(/C=N/O)n1  0.3
CO[C@@H](C)/C(=N/O)c1cnn(/C=N\O)n1  0.2
CO[C@@H](C)/C(=N\O)c1cnn(/C=N\O)n1  0.0

### C9H12O3 (±0.2 kcal/mol)

isomer                             ΔH relative to the lowest isomer listed (kcal/mol)
C=C(C)[C@@H]1C(=O)OC[C@@H]1C(C)=O  1.4
C=C(C)[C@@H]1C(=O)OC[C@H]1C(C)=O   0.0

### C13H17F3N4O2 (±0.3 kcal/mol)

isomer                                       ΔH relative to the lowest isomer listed (kcal/mol)
Nc1ncc(C[C@@]23CNCC[C@H]2CCO3)nc1OC(F)(F)F   3.6
Nc1ncc(C[C@@]23CNCC[C@@H]2CCO3)nc1OC(F)(F)F  0.0

### C11H12BrN3O7S (±0.3 kcal/mol)

isomer                                                          ΔH relative to the lowest isomer listed (kcal/mol)
CC#CO[C@@H](C(=O)c1noc(Br)n1)[C@@H](/C=N\O)[C@H](O)S(C)(=O)=O   3.6
CC#CO[C@@H](C(=O)c1noc(Br)n1)[C@@H](/C=N/O)[C@@H](O)S(C)(=O)=O  1.4
CC#CO[C@@H](C(=O)c1noc(Br)n1)[C@@H](/C=N/O)[C@H](O)S(C)(=O)=O   1.2
CC#CO[C@@H](C(=O)c1noc(Br)n1)[C@@H](/C=N\O)[C@@H](O)S(C)(=O)=O  0.0

### C10H12O2 (±0.5 kcal/mol)

isomer                             ΔH relative to the lowest isomer listed (kcal/mol)
C#CC[C@@H]1CC[C@H]([C@H]2CO2)C1=O  63.7
C#C[C@@H]1CC[C@@H](CC(C)=O)C1=O    34.9
C#C[C@@H]1C[C@@H](C(C)=O)CCC1=O    34.7
C#CC[C@@H]1CC[C@H](C(C)=O)C1=O     34.0
C#C[C@@H]1CCC(=O)[C@@H](C(C)=O)C1  33.6
CC#C[C@@H]1CC[C@H](C(C)=O)C1=O     32.5
C=CCOCOc1ccccc1                    28.9
Cc1ccc(COCC=O)cc1                  15.7
CC(C)(C)C1=CC(=O)C=CC1=O           11.4
C[C@@H]1CC[C@@H](c2ccco2)C1=O      9.1
O[C@@H]1CO[C@H](c2ccccc2)C1        7.2
O[C@@H]1C[C@H](c2ccccc2)CO1        0.0

### C14H20OS3 (±0.3 kcal/mol)

isomer                                     ΔH relative to the lowest isomer listed (kcal/mol)
CCOc1cc(CC[C@@H]2CS[C@@H]3SC[C@H]3C2)cs1   5.6
CCOc1cc(CC[C@@H]2CS[C@H]3SC[C@@H]3C2)cs1   4.8
CCOc1cc(CC[C@@H]2CS[C@H]3SC[C@H]3C2)cs1    0.2
CCOc1cc(CC[C@@H]2CS[C@@H]3SC[C@@H]3C2)cs1  0.0

### C12H11N7 (±0.3 kcal/mol)

isomer                                   ΔH relative to the lowest isomer listed (kcal/mol)
N#Cc1cnnc(/C=C\[C@@H]2CCc3n[nH]nc3C2)n1  2.4
N#Cc1cnnc(/C=C/[C@@H]2CCc3n[nH]nc3C2)n1  0.0